Proton affinities (computed, gas phase, 298.15 K, from a machine-learned potential, ±0.02 eV)

**O=[N+]([O-])CNc1cccc(F)c1**

| ion formed | atom | proton affinity (eV) |
| --- | --- | --- |
| O=[N+]([O-])C[NH2+]c1cccc(F)c1 | N | 8.556 |

**O=C(C=CCC1CC1)CCl**

| ion formed | atom | proton affinity (eV) |
| --- | --- | --- |
| [OH+]=C(C=CCC1CC1)CCl | O | 8.899 |